Conformers (calculated, gas phase, atoms numbered as in the SMILES, hydrogens last, from a machine-learned potential, ±0.004 eV)

NC(=O)[C@@H]1CCC[C@@]2(/C=N\O)CC[C@H](CCc3cnc[nH]3)C[C@H]12:

conformer,shape,ΔE (eV)
1,H24-N1-C2-O3 4°; N1-C2-C4-C5 -142°; C7-C8-C9-N10 64°; C9-N10-O11-H34 -178°; C13-C14-C15-C16 159°; C2 on C4 axial; C9 on C8 axial; C12 on C8 equatorial; C22 on C23 equatorial; C7 on C8 equatorial; C9 on C8 axial; C15 on C14 equatorial; C4 on C23 equatorial,0.000
2,H24-N1-C2-O3 -174°; N1-C2-C4-C5 3°; C7-C8-C9-N10 56°; C9-N10-O11-H34 179°; C13-C14-C15-C16 171°; C2 on C4 axial; C9 on C8 axial; C12 on C8 equatorial; C22 on C23 equatorial; C7 on C8 equatorial; C9 on C8 axial; C15 on C14 equatorial; C4 on C23 equatorial,0.096
3,H24-N1-C2-O3 168°; N1-C2-C4-C5 -128°; C7-C8-C9-N10 64°; C9-N10-O11-H34 -179°; C13-C14-C15-C16 -180°,0.105
4,H24-N1-C2-O3 -6°; N1-C2-C4-C5 -162°; C7-C8-C9-N10 61°; C9-N10-O11-H34 -179°; C13-C14-C15-C16 61°; C2 on C4 axial; C9 on C8 axial; C12 on C8 equatorial; C22 on C23 equatorial; C7 on C8 equatorial; C9 on C8 axial; C15 on C14 equatorial; C4 on C23 equatorial,0.124
5,H24-N1-C2-O3 7°; N1-C2-C4-C5 -53°; C7-C8-C9-N10 60°; C9-N10-O11-H34 -180°; C13-C14-C15-C16 62°; C2 on C4 axial; C9 on C8 axial; C12 on C8 equatorial; C22 on C23 equatorial; C7 on C8 equatorial; C9 on C8 axial; C15 on C14 equatorial; C4 on C23 equatorial,0.146

NC(=O)[C@@H]1CCC[C@]2(/C=N/O)CC[C@@H](CCc3cnc[nH]3)C[C@@H]12:

conformer,shape,ΔE (eV)
1,H24-N1-C2-O3 167°; N1-C2-C4-C5 56°; C7-C8-C9-N10 106°; C9-N10-O11-H34 170°; C13-C14-C15-C16 77°; C2 on C4 equatorial; C9 on C8 axial; C12 on C8 equatorial; C22 on C23 equatorial; C7 on C8 equatorial; C9 on C8 axial; C15 on C14 equatorial; C4 on C23 equatorial,0.000
2,H24-N1-C2-O3 -178°; N1-C2-C4-C5 -95°; C7-C8-C9-N10 149°; C9-N10-O11-H34 -157°; C13-C14-C15-C16 89°; hydrogen bond O11-H···N19 2.02 Å,0.070
3,H24-N1-C2-O3 164°; N1-C2-C4-C5 -130°; C7-C8-C9-N10 124°; C9-N10-O11-H34 177°; C13-C14-C15-C16 -174°,0.116
4,H24-N1-C2-O3 -176°; N1-C2-C4-C5 -93°; C7-C8-C9-N10 124°; C9-N10-O11-H34 -179°; C13-C14-C15-C16 -61°,0.152
5,H24-N1-C2-O3 1°; N1-C2-C4-C5 -94°; C7-C8-C9-N10 123°; C9-N10-O11-H34 -180°; C13-C14-C15-C16 -69°,0.194

NC(=O)[C@@H]1CCC[C@@]2(Cl)CCC[C@@H](/C=N/c3ncn(B(O)O)n3)[C@H]12:

conformer,shape,ΔE (eV)
1,H25-N1-C2-O3 -165°; N1-C2-C4-C5 -169°; C12-C13-C14-N15 -129°; C14-N15-C16-N17 143°; C18-N19-B20-O21 -2°; C2 on C4 axial; Cl9 on C8 axial; C10 on C8 equatorial; C13 on C24 equatorial; C7 on C8 equatorial; Cl9 on C8 axial; C14 on C13 equatorial; C4 on C24 equatorial; hydrogen bond N1-H···N15 2.04 Å,0.000
2,H25-N1-C2-O3 -9°; N1-C2-C4-C5 -155°; C12-C13-C14-N15 99°; C14-N15-C16-N17 137°; C18-N19-B20-O21 180°; C2 on C4 axial; Cl9 on C8 axial; C10 on C8 equatorial; C13 on C24 equatorial; C7 on C8 equatorial; Cl9 on C8 axial; C14 on C13 equatorial; C4 on C24 equatorial,0.110
3,H25-N1-C2-O3 -160°; N1-C2-C4-C5 32°; C12-C13-C14-N15 86°; C14-N15-C16-N17 13°; C18-N19-B20-O21 -1°; hydrogen bond O22-H···N23 2.28 Å,0.233
4,H25-N1-C2-O3 156°; N1-C2-C4-C5 -99°; C12-C13-C14-N15 111°; C14-N15-C16-N17 16°; C18-N19-B20-O21 -2°,0.239
5,H25-N1-C2-O3 -157°; N1-C2-C4-C5 -162°; C12-C13-C14-N15 101°; C14-N15-C16-N17 -18°; C18-N19-B20-O21 0°; C2 on C4 axial; Cl9 on C8 axial; C10 on C8 equatorial; C13 on C24 equatorial; C7 on C8 equatorial; Cl9 on C8 axial; C14 on C13 equatorial; C4 on C24 equatorial,0.384

NC(=O)[C@@H]1CCC[C@@]2(Cl)CCC[C@@H](/C=N\c3ncn(B(O)O)n3)[C@H]12:

conformer,shape,ΔE (eV)
1,H25-N1-C2-O3 -9°; N1-C2-C4-C5 -154°; C12-C13-C14-N15 87°; C14-N15-C16-N17 114°; C18-N19-B20-O21 178°; C2 on C4 axial; Cl9 on C8 axial; C10 on C8 equatorial; C13 on C24 equatorial; C7 on C8 equatorial; Cl9 on C8 axial; C14 on C13 equatorial; C4 on C24 equatorial; hydrogen bond O21-H···N23 2.30 Å,0.000
2,H25-N1-C2-O3 0°; N1-C2-C4-C5 -163°; C12-C13-C14-N15 -83°; C14-N15-C16-N17 -64°; C18-N19-B20-O21 -179°; hydrogen bond N1-H···N17 2.11 Å; hydrogen bond O21-H···N23 2.29 Å,0.174
3,H25-N1-C2-O3 -13°; N1-C2-C4-C5 -3°; C12-C13-C14-N15 77°; C14-N15-C16-N17 -72°; C18-N19-B20-O21 -178°; hydrogen bond O21-H···N23 2.28 Å,0.238
4,H25-N1-C2-O3 -11°; N1-C2-C4-C5 0°; C12-C13-C14-N15 81°; C14-N15-C16-N17 111°; C18-N19-B20-O21 1°; C2 on C4 axial; Cl9 on C8 axial; C10 on C8 equatorial; C13 on C24 equatorial; C7 on C8 equatorial; Cl9 on C8 axial; C14 on C13 equatorial; C4 on C24 equatorial,0.249
5,H25-N1-C2-O3 -10°; N1-C2-C4-C5 -157°; C12-C13-C14-N15 89°; C14-N15-C16-N17 119°; C18-N19-B20-O21 -177°; C2 on C4 axial; Cl9 on C8 axial; C10 on C8 equatorial; C13 on C24 equatorial; C7 on C8 equatorial; Cl9 on C8 axial; C14 on C13 equatorial; C4 on C24 equatorial,0.296

NC(=O)[C@@H]1CCC[C@@]2(Cl)CCC[C@H](/C=N/c3ncn(B(O)O)n3)[C@H]12:

conformer,shape,ΔE (eV)
1,H25-N1-C2-O3 -164°; N1-C2-C4-C5 48°; C12-C13-C14-N15 91°; C14-N15-C16-N17 -27°; C18-N19-B20-O21 2°; hydrogen bond O22-H···N23 2.28 Å,0.000
2,H25-N1-C2-O3 18°; N1-C2-C4-C5 -130°; C12-C13-C14-N15 106°; C14-N15-C16-N17 23°; C18-N19-B20-O21 -1°; hydrogen bond O22-H···N23 2.29 Å,0.043
3,H25-N1-C2-O3 -165°; N1-C2-C4-C5 76°; C12-C13-C14-N15 119°; C14-N15-C16-N17 -15°; C18-N19-B20-O21 3°; hydrogen bond O22-H···N23 2.29 Å,0.061
4,H25-N1-C2-O3 -165°; N1-C2-C4-C5 -13°; C12-C13-C14-N15 170°; C14-N15-C16-N17 -139°; C18-N19-B20-O21 -179°; hydrogen bond O21-H···N23 2.28 Å,0.071
5,H25-N1-C2-O3 -14°; N1-C2-C4-C5 6°; C12-C13-C14-N15 117°; C14-N15-C16-N17 136°; C18-N19-B20-O21 -176°; hydrogen bond O21-H···N23 2.27 Å,0.394

NC(=O)[C@@H]1CCC[C@@]2(Cl)CCC[C@H](/C=N\c3ncn(B(O)O)n3)[C@@H]12:

conformer,shape,ΔE (eV)
1,H25-N1-C2-O3 -12°; N1-C2-C4-C5 59°; C12-C13-C14-N15 148°; C14-N15-C16-N17 -98°; C18-N19-B20-O21 6°; hydrogen bond O22-H···N23 2.30 Å,0.000
2,H25-N1-C2-O3 -180°; N1-C2-C4-C5 39°; C12-C13-C14-N15 166°; C14-N15-C16-N17 160°; C18-N19-B20-O21 -170°; hydrogen bond O21-H···O3 1.74 Å,0.022
3,H25-N1-C2-O3 13°; N1-C2-C4-C5 80°; C12-C13-C14-N15 115°; C14-N15-C16-N17 45°; C18-N19-B20-O21 178°; hydrogen bond O21-H···N23 2.29 Å,0.106
4,H25-N1-C2-O3 163°; N1-C2-C4-C5 80°; C12-C13-C14-N15 103°; C14-N15-C16-N17 -45°; C18-N19-B20-O21 -179°; hydrogen bond O21-H···N23 2.28 Å,0.119
5,H25-N1-C2-O3 -171°; N1-C2-C4-C5 52°; C12-C13-C14-N15 159°; C14-N15-C16-N17 127°; C18-N19-B20-O21 -1°,0.124